Calculated tautomeric equilibria (isolated molecules, 298.15 K, ±0.02 eV)

tautomer A,tautomer B,ΔH (A to B) (eV),ΔG (A to B) (eV)
O=C(O)C1CCCCC1=O,O=C1CCCCC1=C(O)O,0.369,0.364
O=C(O)C1CCCCC1=O,O=C(O)C1CCCC=C1O,0.392,0.389
O=C(O)C1CCCCC1=O,O=C(O)C1=C(O)CCCC1,-0.133,-0.117
O=C(O)C1CCCCC1=O,OC1=CCCCC1=C(O)O,1.120,1.107
O=CCC(=O)C1CO1,OC=CC(O)=C1CO1,0.952,0.957
O=CCC(=O)C1CO1,O=C(C=CO)C1CO1,-0.229,-0.180
O=CCC(=O)C1CO1,O=CCC(O)=C1CO1,0.842,0.847
O=CCC(=O)C1CO1,O=CC=C(O)C1CO1,-0.183,-0.132
Cc1cc2cccc([N+](=O)[O-])c2[nH]1,CC1=CC2=CC=CC([N+](=O)[O-])C2=N1,1.841,1.799
Sc1cc(-c2ccccc2)[nH]n1,S=C1CC(c2ccccc2)=NN1,0.247,0.270
Sc1cc(-c2ccccc2)[nH]n1,Sc1cc(-c2ccccc2)n[nH]1,-0.024,-0.016
Sc1cc(-c2ccccc2)[nH]n1,S=c1cc(-c2ccccc2)[nH][nH]1,0.464,0.497
Sc1cc(-c2ccccc2)[nH]n1,SC1=NN=C(c2ccccc2)C1,0.666,0.676
CN=C(C)OC(C)=O,C=C(O)OC(C)=NC,0.935,0.967
CC(C)(C)c1cccc(NC(=O)CCl)c1,CC(C)(C)c1cccc(NC(O)=CCl)c1,0.996,0.997
CC(C)(C)c1cccc(NC(=O)CCl)c1,CC(C)(C)c1cccc(N=C(O)CCl)c1,0.559,0.575
O=CC(O)C(O)c1ccco1,OCC(O)=C(O)c1ccco1,0.173,0.172
O=CC(O)C(O)c1ccco1,OC=C(O)C(O)c1ccco1,0.341,0.330
O=CC(O)C(O)c1ccco1,O=C(CO)C(O)c1ccco1,-0.081,-0.098
O=CC(O)C(O)c1ccco1,O=C(c1ccco1)C(O)CO,-0.241,-0.236
O=C(O)C(=O)Cc1cccs1,O=C(O)C(O)=Cc1cccs1,-0.096,-0.076